**Molecules in contact (calculated, isolated molecules, best geometry found, against the relaxed molecules far apart, ±0.004 eV)**

{"pair": "CC[C@@H](C)C=O with methane (C)", "binding_energy_ev": 0.056, "closest_contact": "H···H 2.65 Å"}
{"pair": "acetic acid (CC(=O)O) with fluorine (FF)", "binding_energy_ev": 0.079, "closest_contact": "H···F 2.31 Å"}
{"pair": "C=CCC=N with fluoroform (FC(F)F)", "binding_energy_ev": 0.180, "closest_contact": "N···H 2.30 Å"}
{"pair": "O=C[C@@H]1C=N1 with benzene (c1ccccc1)", "binding_energy_ev": 0.235, "closest_contact": "H···C 2.75 Å"}
{"pair": "nitromethane (C[N+](=O)[O-]) with methyl formate (COC=O)", "binding_energy_ev": 0.264, "closest_contact": "O···H 2.55 Å"}
{"pair": "N#CCN=C=S with dimethylamine (CNC)", "binding_energy_ev": 0.324, "closest_contact": "H···N 2.26 Å"}
{"pair": "urea (NC(N)=O) with acrolein (C=CC=O)", "binding_energy_ev": 0.358, "closest_contact": "H···O 1.96 Å"}
{"pair": "hydrogen chloride (Cl) with N-methylacetamide (CNC(C)=O)", "binding_energy_ev": 0.402, "closest_contact": "H···O 1.71 Å"}

21
CC[C@@H](C)C=O and C, binding energy 0.056 eV
C -0.508 1.483 -1.271
C -1.337 0.530 -0.421
C -0.900 0.500 1.046
C -1.839 -0.364 1.883
C 0.488 -0.073 1.127
O 1.462 0.503 1.547
H 0.547 1.211 -1.260
H -0.844 1.478 -2.307
H -0.586 2.503 -0.896
H -2.390 0.813 -0.458
H -1.277 -0.484 -0.826
H -0.860 1.516 1.442
H -2.862 0.003 1.802
H -1.827 -1.397 1.533
H -1.555 -0.358 2.935
H 0.573 -1.114 0.752
C 2.743 -1.349 -1.324
H 1.947 -0.933 -1.936
H 3.656 -1.401 -1.911
H 2.903 -0.718 -0.454
H 2.466 -2.349 -1.003

10
CC(=O)O and FF, binding energy 0.079 eV
C -1.675 0.763 0.031
C -0.367 0.038 -0.017
O -0.219 -1.155 0.032
O 0.671 0.894 -0.123
H -2.483 0.046 0.120
H -1.681 1.447 0.877
H -1.794 1.356 -0.873
H 1.471 0.353 -0.146
F 2.334 -1.783 0.046
F 3.744 -1.959 0.053

17
C=CCC=N and FC(F)F, binding energy 0.180 eV
C 2.637 0.681 -1.848
C 2.242 -0.063 -0.817
C 1.593 0.491 0.419
C 0.152 0.068 0.505
N -0.390 -0.628 1.422
H 2.525 1.757 -1.838
H 3.084 0.235 -2.724
H 2.362 -1.140 -0.856
H 1.636 1.581 0.388
H 2.118 0.154 1.315
H -0.484 0.387 -0.320
H 0.296 -0.874 2.136
F -4.229 0.376 1.111
C -3.504 -0.554 0.487
F -4.307 -1.577 0.198
F -3.075 -0.030 -0.668
H -2.658 -0.864 1.091